# Tautomers (calculated, gas phase, 298.15 K, from a machine-learned potential, ±1.7 kJ/mol)

| tautomer A | tautomer B | ΔH (A to B) (kJ/mol) | ΔG (A to B) (kJ/mol) |
| --- | --- | --- | --- |
| NCc1cc(N)ncn1 | N=c1cc(CN)nc[nH]1 | 51.3 | 52.0 |
| NCc1cc(N)ncn1 | N=c1cc(CN)[nH]cn1 | 79.9 | 80.2 |
| N#Cc1cc(S)no1 | N#Cc1cc(=S)[nH]o1 | 48.0 | 49.0 |
| CC([SiH3])=NO | CC([SiH3])N=O | 65.7 | 65.3 |
| CN(C)c1csc(O)n1 | CN(C)c1csc(=O)[nH]1 | -23.7 | -24.2 |
| [SiH3]c1cc[nH]n1 | [SiH3]c1ccn[nH]1 | -4.1 | -4.2 |
| C=CCNC(=O)C(C)N | C=CCNC(O)C(=C)N | 111.3 | 111.7 |
| C=CCNC(=O)C(C)N | C=CCNC(O)C(C)=N | 83.7 | 82.4 |
| C=CCNC(=O)C(C)N | C=CCN=C(O)C(C)N | 55.4 | 56.9 |
| C=CCNC(=O)C(C)N | C=CCNC(O)=C(C)N | 106.9 | 104.7 |
| O=CC[SiH3] | OC=C[SiH3] | 29.0 | 31.1 |
| CSC1CC(=O)OC1=O | CSC1=C(O)OC(=O)C1 | 81.6 | 79.1 |
| CSC1CC(=O)OC1=O | CSc1cc(O)oc1O | 140.5 | 137.8 |
| CSC1CC(=O)OC1=O | CSC1C=C(O)OC1=O | 85.5 | 84.4 |